**Isomers, computed (gas phase, 298.15 K)**

**C10H13NS (±0.2 kcal/mol)**

isomer	ΔH relative to the lowest isomer listed (kcal/mol)
SC/C=N\CCc1ccccc1	3.0
SC/C=N/CCc1ccccc1	0.0

**C7H13NSi (±0.4 kcal/mol)**

isomer	ΔH relative to the lowest isomer listed (kcal/mol)
C#CN1C[C@H]1[Si](C)(C)C	86.1
C=CC(C=C)N/C=C/[SiH3]	83.7
C#CC/N=C/[Si](C)(C)C	71.6
C[Si](C)(C)n1cccc1	0.0

**C13H19F5O2S (±0.3 kcal/mol)**

isomer	ΔH relative to the lowest isomer listed (kcal/mol)
COCO[C@H]1C[C@H](C(F)(F)F)S[C@@]2(C(F)F)CCCC[C@@H]12	6.9
COCO[C@H]1C[C@H](C(F)(F)F)S[C@]2(C(F)F)CCCC[C@H]12	5.3
COCO[C@H]1C[C@@H](C(F)(F)F)S[C@]2(C(F)F)CCCC[C@H]12	3.2
COCO[C@H]1C[C@H](C(F)(F)F)S[C@]2(C(F)F)CCCC[C@@H]12	0.0

**C11H14BrN (±0.6 kcal/mol)**

isomer	ΔH relative to the lowest isomer listed (kcal/mol)
CN(C)c1ccc(Br)cc1C1CC1	22.9
CN(C)C/C=C/c1cccc(Br)c1	15.4
BrN1CC[C@H](Cc2ccccc2)C1	14.3
CN(C)c1cccc(/C=C/CBr)c1	11.7
Br[C@H]1CCN(Cc2ccccc2)C1	0.0

**C9H8N4 (±0.6 kcal/mol)**

isomer	ΔH relative to the lowest isomer listed (kcal/mol)
Cn1ccc(C#Cn2cnnc2)c1	78.2
c1nncc2c3c(nnc12)CCC3	54.1
C[C@H](N=[N+]=[N-])c1ccc(C#N)cc1	51.1
c1ccc(/N=N/c2ccn[nH]2)cc1	49.3
N#Cc1ccc(N2CCN=N2)cc1	49.0
c1nnnc2nc3c(cc12)CCC3	46.5
N#Cc1ccc2nc(CN)[nH]c2c1	1.1
Nc1ccnc(-c2ccncc2)n1	0.0

**C5H6N4O2 (±0.5 kcal/mol)**

isomer	ΔH relative to the lowest isomer listed (kcal/mol)
NCc1nccc([N+](=O)[O-])n1	70.3
CC(=O)c1cnc(NO)nn1	61.0
O=CCC(=O)Nc1ncn[nH]1	0.0

**C12H13ClO (±0.2 kcal/mol)**

isomer	ΔH relative to the lowest isomer listed (kcal/mol)
CC(=O)[C@H]1CC[C@H]1c1ccc(Cl)cc1	0.5
CC(=O)[C@H]1CC[C@@H]1c1ccc(Cl)cc1	0.0

**C8H9FO (±0.2 kcal/mol)**

isomer	ΔH relative to the lowest isomer listed (kcal/mol)
C#C/C=C/[C@H](CF)OC=C	1.1
C#C/C=C\[C@H](CF)OC=C	0.0